Deprotonation enthalpies (calculated, isolated molecules, 298.15 K, ±1.9 kJ/mol)

**ON=Cc1conc1O**

| ion formed | atom | deprotonation enthalpy (kJ/mol) |
| --- | --- | --- |
| [O-]c1nocc1C=NO | O | 1403.5 |

**ON=Cc1cscn1**

| ion formed | atom | deprotonation enthalpy (kJ/mol) |
| --- | --- | --- |
| [O-]N=Cc1cscn1 | O | 1465.3 |

**ON=Cc1ncc[nH]1**

| ion formed | atom | deprotonation enthalpy (kJ/mol) |
| --- | --- | --- |
| ON=Cc1ncc[n-]1 | N | 1396.0 |
| [O-]N=Cc1ncc[nH]1 | O | 1433.5 |

**ON=Cc1ncccn1**

| ion formed | atom | deprotonation enthalpy (kJ/mol) |
| --- | --- | --- |
| [O-]N=Cc1ncccn1 | O | 1463.9 |

**ON=Cc1ncno1**

| ion formed | atom | deprotonation enthalpy (kJ/mol) |
| --- | --- | --- |
| [O-]N=Cc1ncno1 | O | 1415.8 |

**ON=Cc1ncns1**

| ion formed | atom | deprotonation enthalpy (kJ/mol) |
| --- | --- | --- |
| [O-]N=Cc1ncns1 | O | 1388.3 |

**ON=Cc1ncon1**

| ion formed | atom | deprotonation enthalpy (kJ/mol) |
| --- | --- | --- |
| [O-]N=Cc1ncon1 | O | 1450.1 |

**ON=Cc1nnc[nH]1**

| ion formed | atom | deprotonation enthalpy (kJ/mol) |
| --- | --- | --- |
| ON=Cc1nnc[n-]1 | N | 1355.5 |
| [O-]N=Cc1nnc[nH]1 | O | 1440.3 |